Computed reaction energies (gas phase, 298.15 K, machine-learned potential, ±0.7 kcal/mol)

reaction	type	heat of reaction (kcal/mol)
NCC(=O)C1CCSC1 + methane (C) = CC1CCSC1 + NCC=O	exchange of groups with methane	8.3
NCC(=O)C1CCSC1 + methane (C) = ethylamine (CCN) + O=CC1CCSC1	exchange of groups with methane	9.4
NCC(=O)C1CCSC1 + water (O) = NCC(O)(O)C1CCSC1	hydration of the carbonyl group	-9.3
NCC(=O)C1CCSC1 + chlorine (ClCl) = NCC(=O)C1(Cl)CCSC1 + hydrogen chloride (Cl)	chlorination of a saturated carbon	-30.4
NCC(=O)C1CCSC1 + methylamine (CN) = CN=C(CN)C1CCSC1 + water (O)	imine formation with methylamine	1.3
NCC(=O)C1CCSC1 + hydrogen cyanide (C#N) = N#CC(O)(CN)C1CCSC1	addition of hydrogen cyanide to the carbonyl group	-14.9
NCC(=O)C1CCSC1 + hydrogen ([H][H]) = NCC(O)C1CCSC1	hydrogenation of the C=O bond	-16.8
NCC(=O)C1CCSC1 + methanol (CO) = COC(O)(CN)C1CCSC1	addition of methanol to the carbonyl group	-10.0
O=[N+]([O-])c1ccc(-c2ccc(F)cc2)o1 + nitric acid (O[N+](=O)[O-]) = O=[N+]([O-])c1cc([N+](=O)[O-])c(-c2ccc(F)cc2)o1 + water (O)	nitration of the aromatic ring with nitric acid	-21.7
O=[N+]([O-])c1ccc(-c2ccc(F)cc2)o1 + 3 hydrogen ([H][H]) = Nc1ccc(-c2ccc(F)cc2)o1 + 2 water (O)	reduction of the nitro group with hydrogen	-114.0
O=[N+]([O-])c1ccc(-c2ccc(F)cc2)o1 + chlorine (ClCl) = O=[N+]([O-])c1ccc(-c2ccc(F)cc2Cl)o1 + hydrogen chloride (Cl)	chlorination of the aromatic ring	-26.3
O=[N+]([O-])c1ccc(-c2ccc(F)cc2)o1 + chlorine (ClCl) = O=[N+]([O-])c1ccc(-c2ccc(F)c(Cl)c2)o1 + hydrogen chloride (Cl)	chlorination of the aromatic ring	-26.1
O=[N+]([O-])c1ccc(-c2ccc(F)cc2)o1 + nitric acid (O[N+](=O)[O-]) = O=[N+]([O-])c1ccc(-c2ccc(F)cc2[N+](=O)[O-])o1 + water (O)	nitration of the aromatic ring with nitric acid	-22.0
OCc1cc2ccc(O)cc2o1 + chlorine (ClCl) = OCc1cc2cc(Cl)c(O)cc2o1 + hydrogen chloride (Cl)	chlorination of the aromatic ring	-30.2
OCc1cc2ccc(O)cc2o1 = O=Cc1cc2ccc(O)cc2o1 + hydrogen ([H][H])	loss of hydrogen from the alcohol	16.0
OCc1cc2ccc(O)cc2o1 + nitric acid (O[N+](=O)[O-]) = O=[N+]([O-])c1cc2cc(CO)oc2cc1O + water (O)	nitration of the aromatic ring with nitric acid	-33.7
OCc1cc2ccc(O)cc2o1 + chlorine (ClCl) = OCc1cc2c(Cl)cc(O)cc2o1 + hydrogen chloride (Cl)	chlorination of the aromatic ring	-29.3
OCc1cc2ccc(O)cc2o1 + methane (C) = methanol (CO) + Cc1cc2ccc(O)cc2o1	exchange of groups with methane	3.4
OCc1cc2ccc(O)cc2o1 + chlorine (ClCl) = Oc1ccc2cc(C(O)Cl)oc2c1 + hydrogen chloride (Cl)	chlorination of a saturated carbon	-31.5
OCc1cc2ccc(O)cc2o1 + nitric acid (O[N+](=O)[O-]) = O=[N+]([O-])c1cc(O)cc2oc(CO)cc12 + water (O)	nitration of the aromatic ring with nitric acid	-30.1
COC(=O)c1cc2ccccc2o1 + methane (C) = methyl formate (COC=O) + Cc1cc2ccccc2o1	exchange of groups with methane	4.8
COC(=O)c1cc2ccccc2o1 + chlorine (ClCl) = COC(=O)c1cc2cccc(Cl)c2o1 + hydrogen chloride (Cl)	chlorination of the aromatic ring	-27.2
COC(=O)c1cc2ccccc2o1 + chlorine (ClCl) = COC(=O)c1cc2cc(Cl)ccc2o1 + hydrogen chloride (Cl)	chlorination of the aromatic ring	-28.6
COC(=O)c1cc2ccccc2o1 + water (O) = methanol (CO) + O=C(O)c1cc2ccccc2o1	hydrolysis of the C(=O)-O bond	5.2
COC(=O)c1cc2ccccc2o1 + nitric acid (O[N+](=O)[O-]) = COC(=O)c1cc2cc([N+](=O)[O-])ccc2o1 + water (O)	nitration of the aromatic ring with nitric acid	-30.2
COC(=O)c1cc2ccccc2o1 + nitric acid (O[N+](=O)[O-]) = COC(=O)c1oc2ccccc2c1[N+](=O)[O-] + water (O)	nitration of the aromatic ring with nitric acid	-20.7
COC(=O)c1cc2ccccc2o1 + chlorine (ClCl) = O=C(OCCl)c1cc2ccccc2o1 + hydrogen chloride (Cl)	chlorination of a saturated carbon	-27.8
FC(F)(F)CCC(S)CBr + methane (C) = CCCC(F)(F)F + SCCBr	exchange of groups with methane	3.7
FC(F)(F)CCC(S)CBr + methane (C) = CC(S)CBr + CCC(F)(F)F	exchange of groups with methane	1.3
FC(F)(F)CCC(S)CBr + ammonia (N) = NCC(S)CCC(F)(F)F + hydrogen bromide (Br)	exchange of bromine for amino	4.3
FC(F)(F)CCC(S)CBr + chlorine (ClCl) = FC(F)(F)CC(Cl)C(S)CBr + hydrogen chloride (Cl)	chlorination of a saturated carbon	-28.4
FC(F)(F)CCC(S)CBr + hydrogen chloride (Cl) = FC(F)(F)CCC(S)CCl + hydrogen bromide (Br)	exchange of bromine for chlorine	2.6
FC(F)(F)CCC(S)CBr = C=C(S)CCC(F)(F)F + hydrogen bromide (Br)	loss of hydrogen bromide	14.9
FC(F)(F)CCC(S)CBr + chlorine (ClCl) = FC(F)(F)CCC(S)(Cl)CBr + hydrogen chloride (Cl)	chlorination of a saturated carbon	-28.2
CC(=O)NC1CC(F)CO1 + methane (C) = ethane (CC) + O=CNC1CC(F)CO1	exchange of groups with methane	9.0
CC(=O)NC1CC(F)CO1 + water (O) = acetic acid (CC(=O)O) + NC1CC(F)CO1	hydrolysis of the C(=O)-N bond	2.0
CC(=O)NC1CC(F)CO1 + chlorine (ClCl) = CC(=O)NC1CC(F)C(Cl)O1 + hydrogen chloride (Cl)	chlorination of a saturated carbon	-32.4
CC(=O)NC1CC(F)CO1 + chlorine (ClCl) = CC(=O)NC1CC(F)(Cl)CO1 + hydrogen chloride (Cl)	chlorination of a saturated carbon	-30.2